# Reaction enthalpies from bond strengths, calculated (isolated molecules, 298.15 K, bond dissociation enthalpies in kJ/mol, ±2 kJ/mol)

C=CC(=O)CCC=O + O → C=CC(=O)CC(O)C=O + [H][H]
Broken: C-H in C=CC(=O)CCC=O 383.9, O-H in O 496.4
Formed: C-O in C=CC(=O)CC(O)C=O 367.6, H-H in [H][H] 435.4
ΔH = 880.3 - 803.0 = 77.3 kJ/mol

C=CCC(=O)CCC(=O)C=O + [H][H] → C=O + C=CCC(=O)CCC=O
Broken: C-C in C=CCC(=O)CCC(=O)C=O 307.8, H-H in [H][H] 435.4
Formed: C-H in C=O 368.5, C-H in C=CCC(=O)CCC=O 378.2
ΔH = 743.2 - 746.7 = -3.5 kJ/mol